**Electron affinities of radicals, calculated (isolated molecules, 298.15 K, from a machine-learned potential, ±1.9 kJ/mol)**

radical,anion,electron affinity (kJ/mol)
[O]C(=O)CC(=O)CBr,O=C([O-])CC(=O)CBr,397
O=C(O)[CH]C(=O)CBr,O=C(O)[CH-]C(=O)CBr,345
[O]C(=O)CC(=O)CS,O=C([O-])CC(=O)CS,401
O=C(O)[CH]C(=O)CS,O=C(O)[CH-]C(=O)CS,344
O=C(O)CC(=O)C[S],O=C(O)CC(=O)C[S-],317
[O]C(=O)CC(=O)C[N+](=O)[O-],O=C([O-])CC(=O)C[N+](=O)[O-],425
O=C(O)[CH]C(=O)C[N+](=O)[O-],O=C(O)[CH-]C(=O)C[N+](=O)[O-],343